# Computed conformers (gas phase, atoms numbered as in the SMILES, hydrogens last, machine-learned potential, ±0.1 kcal/mol)

## CCCC(=O)/C=C/C(F)F

conformer: shape, relative energy (kcal/mol)
1: C1-C2-C3-C4 -72°; C2-C3-C4-O5 -7°; C3-C4-C6-C7 1°; C6-C7-C8-F9 -121°, 0.00
2: C1-C2-C3-C4 -180°; C2-C3-C4-O5 0°; C3-C4-C6-C7 -173°; C6-C7-C8-F9 -123°, 0.27
3: C1-C2-C3-C4 -71°; C2-C3-C4-O5 -8°; C3-C4-C6-C7 -176°; C6-C7-C8-F9 -6°, 0.29
4: C1-C2-C3-C4 179°; C2-C3-C4-O5 -95°; C3-C4-C6-C7 2°; C6-C7-C8-F9 -123°, 0.61
5: C1-C2-C3-C4 -180°; C2-C3-C4-O5 -1°; C3-C4-C6-C7 1°; C6-C7-C8-F9 127°, 0.64

## CCCC(=O)/C=C\C(F)F

1: C1-C2-C3-C4 -178°; C2-C3-C4-O5 2°; C3-C4-C6-C7 166°; C6-C7-C8-F9 111°, 0.00
2: C1-C2-C3-C4 180°; C2-C3-C4-O5 0°; C3-C4-C6-C7 -179°; C6-C7-C8-F9 124°, 0.03
3: C1-C2-C3-C4 -72°; C2-C3-C4-O5 -9°; C3-C4-C6-C7 -177°; C6-C7-C8-F9 121°, 0.09
4: C1-C2-C3-C4 61°; C2-C3-C4-O5 -116°; C3-C4-C6-C7 -157°; C6-C7-C8-F9 132°, 0.61
5: C1-C2-C3-C4 -179°; C2-C3-C4-O5 -104°; C3-C4-C6-C7 -179°; C6-C7-C8-F9 115°, 0.87

## CCCC(=O)/C=C/[C@H]1CO1

1: C1-C2-C3-C4 179°; C2-C3-C4-O5 1°; C3-C4-C6-C7 -178°; C6-C7-C8-C9 149°, 0.00
2: C1-C2-C3-C4 180°; C2-C3-C4-O5 -1°; C3-C4-C6-C7 178°; C6-C7-C8-C9 -69°, 0.00
3: C1-C2-C3-C4 -72°; C2-C3-C4-O5 -7°; C3-C4-C6-C7 177°; C6-C7-C8-C9 -69°, 0.02
4: C1-C2-C3-C4 72°; C2-C3-C4-O5 8°; C3-C4-C6-C7 177°; C6-C7-C8-C9 -70°, 0.02
5: C1-C2-C3-C4 62°; C2-C3-C4-O5 -100°; C3-C4-C6-C7 6°; C6-C7-C8-C9 -68°, 1.36